**Isomers (computed, gas phase, 298.15 K, machine-learned potential, ±0.2 kcal/mol)**

C6H8O3:

| isomer | ΔH relative to the lowest isomer listed (kcal/mol) |
| --- | --- |
| O=C(/C=C/C1CC1)OO | 0.0 |
| O=C(/C=C\C1CC1)OO | 1.4 |

C17H28N4O2:

| isomer | ΔH relative to the lowest isomer listed (kcal/mol) |
| --- | --- |
| COc1ccccc1C(=O)N[C@H]1CCN(C(C)C)[C@@H](N(C)C)N1 | 0.0 |
| COc1ccccc1C(=O)N[C@H]1CCN(C(C)C)[C@H](N(C)C)N1 | 1.1 |

C12H16O:

| isomer | ΔH relative to the lowest isomer listed (kcal/mol) |
| --- | --- |
| C=CC[C@H]1CC[C@H](c2ccco2)C1 | 0.0 |
| C=CC[C@H]1CC[C@@H](c2ccco2)C1 | 0.0 |

C8H13Cl:

| isomer | ΔH relative to the lowest isomer listed (kcal/mol) |
| --- | --- |
| C=C[C@H]1CCCC[C@@H]1Cl | 0.0 |
| C=C[C@H]1CCCC[C@H]1Cl | 0.1 |